Geometry, calculated (gas phase, Å, at the energy minimum)

28
C7H16NO3P
H 0.2322 -1.3438 2.6950
O 1.1886 -0.8577 0.9356
C -0.3156 1.5181 1.2556
H 0.5635 0.1113 -2.2104
H 0.2036 -2.6622 0.6805
H 2.7931 -3.5712 -0.4128
H 3.2648 -1.8681 -0.2226
H 3.4907 -2.7018 -1.7761
C 1.5090 -0.4049 -2.0488
C 2.8410 -2.6014 -0.9072
H 0.2999 1.3397 0.3770
O -0.5927 0.2910 1.9160
H -3.6840 3.1959 -0.1510
H 2.0500 -0.4473 -2.9934
C 0.5644 -0.4758 2.1220
C -2.1449 1.6875 -0.3263
H 2.1010 0.1485 -1.3202
H 0.1953 2.1967 1.9424
H -2.1238 2.5327 1.5311
P 1.1653 -2.1136 -1.4786
H -3.8065 2.1300 -1.5718
C 0.3815 -1.7257 0.1391
N -1.5420 2.1053 0.8331
H -0.5834 -1.2579 -0.0691
O -1.5764 0.9783 -1.1327
H -4.2337 1.5264 0.0325
H 1.3151 0.0908 2.6789
C -3.5562 2.1792 -0.5178
SMILES: CC(=O)NCOCOCP(C)C

30
C11H14FNO3
C -1.1778 -1.3309 2.9344
O 2.4971 0.2047 1.2548
O -1.0889 0.5141 -1.1739
C -0.5981 -1.0949 1.6910
F -3.1035 -1.8104 4.1880
H 0.6699 1.5116 0.3827
C -2.5353 -1.5795 2.9923
C -3.3358 -1.6026 1.8626
H -1.1457 -1.5076 -1.5655
H -1.0510 1.8209 -2.6705
C -0.5687 0.8751 -2.4166
H 4.4602 0.0804 -0.2774
H 0.3271 -0.9435 -0.7534
H 2.2168 2.4014 -1.9573
C 2.5324 0.8009 0.1929
C 1.2804 2.0427 -1.5426
C -0.7572 -0.8280 -0.8000
C -2.7412 -1.3666 0.6308
O 0.8281 1.0251 -2.4202
H -4.3919 -1.8046 1.9582
H 4.1375 1.7029 -0.9204
H -3.3477 -1.3775 -0.2652
N 1.4908 1.6021 -0.1969
H -0.7793 0.1159 -3.1721
H 0.5576 2.8597 -1.5240
H -0.5926 -1.3225 3.8415
H 0.4636 -0.8885 1.6309
H 3.4128 0.2959 -1.6982
C 3.7136 0.7160 -0.7394
C -1.3732 -1.1123 0.5335
SMILES: CC(=O)NCOCOCc1ccc(F)cc1